## Conformers (calculated, gas phase, atoms numbered as in the SMILES, hydrogens last, ±0.1 kcal/mol)

### C#CC[C@H](C=C)O/C=C\CCl

| conformer | shape | ΔE (kcal/mol) |
| --- | --- | --- |
| 1 | C2-C3-C4-C5 -66°; C3-C4-C5-C6 118°; C3-C4-O7-C8 -172°; C4-O7-C8-C9 -180°; C8-C9-C10-Cl11 110° | 0.00 |
| 2 | C2-C3-C4-C5 -67°; C3-C4-C5-C6 118°; C3-C4-O7-C8 -169°; C4-O7-C8-C9 170°; C8-C9-C10-Cl11 -107° | 0.05 |
| 3 | C2-C3-C4-C5 -65°; C3-C4-C5-C6 -124°; C3-C4-O7-C8 -77°; C4-O7-C8-C9 152°; C8-C9-C10-Cl11 -113° | 0.09 |
| 4 | C2-C3-C4-C5 -64°; C3-C4-C5-C6 -122°; C3-C4-O7-C8 -76°; C4-O7-C8-C9 158°; C8-C9-C10-Cl11 -115° | 0.11 |
| 5 | C2-C3-C4-C5 61°; C3-C4-C5-C6 115°; C3-C4-O7-C8 -69°; C4-O7-C8-C9 142°; C8-C9-C10-Cl11 -124° | 0.98 |

### COc1ccc(-c2ccc(C3CC3)s2)cc1

| conformer | shape | ΔE (kcal/mol) |
| --- | --- | --- |
| 1 | C1-O2-C3-C4 0°; C5-C6-C7-C8 151°; C9-C10-C11-C12 -32° | 0.00 |
| 2 | C1-O2-C3-C4 180°; C5-C6-C7-C8 -150°; C9-C10-C11-C12 -27° | 0.07 |
| 3 | C1-O2-C3-C4 1°; C5-C6-C7-C8 -30°; C9-C10-C11-C12 -31° | 0.08 |

### C[Si](C)(C)[C@]12C[C@H](OC(F)(F)F)CC[C@H]1CC[C@@H](F)CCO2

| conformer | shape | ΔE (kcal/mol) |
| --- | --- | --- |
| 1 | C1-Si2-C5-C6 -58°; C6-C7-O8-C9 106°; C7-O8-C9-F10 -177°; Si2 on C5 equatorial; O22 on C5 axial; O8 on C7 equatorial; C16 on C15 equatorial | 0.00 |
| 2 | C1-Si2-C5-C6 -176°; C6-C7-O8-C9 -86°; C7-O8-C9-F10 -73°; Si2 on C5 equatorial; O22 on C5 axial; O8 on C7 equatorial; C16 on C15 equatorial | 2.77 |
| 3 | C1-Si2-C5-C6 -82°; C6-C7-O8-C9 133°; C7-O8-C9-F10 177°; Si2 on C5 axial; O22 on C5 equatorial; O8 on C7 axial; C16 on C15 axial | 3.01 |
| 4 | C1-Si2-C5-C6 -78°; C6-C7-O8-C9 105°; C7-O8-C9-F10 -56° | 4.95 |

### C[Si](C)(C)[C@]12C[C@@H](OC(F)(F)F)CC[C@H]1CC[C@H](F)CCO2

| conformer | shape | ΔE (kcal/mol) |
| --- | --- | --- |
| 1 | C1-Si2-C5-C6 31°; C6-C7-O8-C9 -126°; C7-O8-C9-F10 -179°; Si2 on C5 axial; O22 on C5 equatorial; O8 on C7 equatorial; C16 on C15 axial | 0.00 |
| 2 | C1-Si2-C5-C6 32°; C6-C7-O8-C9 -70°; C7-O8-C9-F10 -42°; Si2 on C5 axial; O22 on C5 equatorial; O8 on C7 equatorial; C16 on C15 axial | 0.96 |
| 3 | C1-Si2-C5-C6 58°; C6-C7-O8-C9 -108°; C7-O8-C9-F10 -63°; Si2 on C5 axial; O22 on C5 equatorial; O8 on C7 equatorial; C16 on C15 axial | 1.10 |
| 4 | C1-Si2-C5-C6 72°; C6-C7-O8-C9 -125°; C7-O8-C9-F10 -179°; Si2 on C5 axial; O22 on C5 equatorial; O8 on C7 equatorial; C16 on C15 axial | 1.10 |

### CC(=O)NCCOC(F)(F)F

| conformer | shape | ΔE (kcal/mol) |
| --- | --- | --- |
| 1 | C1-C2-N4-C5 175°; C2-N4-C5-C6 -78°; N4-C5-C6-O7 -66°; C5-C6-O7-C8 164°; C6-O7-C8-F9 56° | 0.00 |
| 2 | C1-C2-N4-C5 173°; C2-N4-C5-C6 -79°; N4-C5-C6-O7 -64°; C5-C6-O7-C8 173°; C6-O7-C8-F9 60° | 0.01 |
| 3 | C1-C2-N4-C5 175°; C2-N4-C5-C6 -75°; N4-C5-C6-O7 -55°; C5-C6-O7-C8 -64°; C6-O7-C8-F9 -164° | 0.99 |
| 4 | C1-C2-N4-C5 -177°; C2-N4-C5-C6 77°; N4-C5-C6-O7 55°; C5-C6-O7-C8 77°; C6-O7-C8-F9 171° | 1.16 |
| 5 | C1-C2-N4-C5 -177°; C2-N4-C5-C6 -78°; N4-C5-C6-O7 177°; C5-C6-O7-C8 102°; C6-O7-C8-F9 -176° | 2.01 |

### O=C(OCCl)[C@H](O)C1CC1

| conformer | shape | ΔE (kcal/mol) |
| --- | --- | --- |
| 1 | O1-C2-O3-C4 -2°; C2-O3-C4-Cl5 -84°; O1-C2-C6-O7 4°; C2-C6-O7-H14 -2°; C2-C6-C8-C9 149°; hydrogen bond O7-H···O1 2.06 Å | 0.00 |
| 2 | O1-C2-O3-C4 -2°; C2-O3-C4-Cl5 -84°; O1-C2-C6-O7 5°; C2-C6-O7-H14 -1°; C2-C6-C8-C9 -87°; hydrogen bond O7-H···O1 2.07 Å | 0.92 |
| 3 | O1-C2-O3-C4 3°; C2-O3-C4-Cl5 85°; O1-C2-C6-O7 35°; C2-C6-O7-H14 -52°; C2-C6-C8-C9 42° | 1.34 |
| 4 | O1-C2-O3-C4 2°; C2-O3-C4-Cl5 171°; O1-C2-C6-O7 7°; C2-C6-O7-H14 -6°; C2-C6-C8-C9 150°; hydrogen bond O7-H···O1 2.06 Å | 1.51 |
| 5 | O1-C2-O3-C4 1°; C2-O3-C4-Cl5 175°; O1-C2-C6-O7 10°; C2-C6-O7-H14 -8°; C2-C6-C8-C9 -87°; hydrogen bond O7-H···O1 2.07 Å | 2.39 |